**Proton affinities (calculated, gas phase, 298.15 K, ±2 kJ/mol)**

C[SiH2]Oc1ccccc1

ion formed: atom; proton affinity (kJ/mol)
C[SiH2][OH+]c1ccccc1: O; 797

C=CC(=O)CC(=O)SC

C=CC(=O)CC(=[OH+])SC: O; 885
C=CC(=[OH+])CC(=O)SC: O; 884

CN(C)C(O)C(=O)OCCO

C[NH+](C)C(O)C(=O)OCCO: N; 964